Reaction enthalpies from bond strengths, computed (gas phase, 298.15 K, bond dissociation enthalpies in kJ/mol, machine-learned potential, ±2 kJ/mol)

C=Cc1ccncc1C(C)(C)C + chloromethane, CCl → methane, C + C=Cc1c(Cl)cncc1C(C)(C)C: ΔH -8.6 kJ/mol
  broken: H-C in C=Cc1ccncc1C(C)(C)C 470.2, C-Cl in chloromethane, CCl 349.7
  formed: H-C in methane, C 438.0, C-Cl in C=Cc1c(Cl)cncc1C(C)(C)C 390.5